# Reaction enthalpies from bond strengths (computed, isolated molecules, 298.15 K, bond dissociation enthalpies in kcal/mol, from a machine-learned potential, ±0.5 kcal/mol)

Cc1ccc(C=N)cc1 + C → Cc1ccc(C)cc1 + C=N; broken C-C in Cc1ccc(C=N)cc1 105.3, C-H in C 104.7; formed C-C in Cc1ccc(C)cc1 103.2, C-H in C=N 95.9; ΔH 210.0 - 199.1 = 10.9 kcal/mol